Computed reaction enthalpies from bond strengths (gas phase, 298.15 K, bond dissociation enthalpies in kJ/mol, ±2 kJ/mol):

C=C(C)C(=O)C(=O)C(C)C + hydrogen ([H][H]) → methane (C) + C=CC(=O)C(=O)C(C)C; broken C-C in C=C(C)C(=O)C(=O)C(C)C 411, H-H in hydrogen ([H][H]) 435; formed C-H in methane (C) 438, C-H in C=CC(=O)C(=O)C(C)C 448; ΔH 846 - 886 = -40 kJ/mol

C=C(C)C(=O)C(=O)c1ccc(C(F)(F)F)cc1 + hydrogen chloride (Cl) → chloromethane (CCl) + C=CC(=O)C(=O)c1ccc(C(F)(F)F)cc1; broken C-C in C=C(C)C(=O)C(=O)c1ccc(C(F)(F)F)cc1 416, Cl-H in hydrogen chloride (Cl) 431; formed C-Cl in chloromethane (CCl) 350, C-H in C=CC(=O)C(=O)c1ccc(C(F)(F)F)cc1 449; ΔH 847 - 799 = 48 kJ/mol

C=C(C)C(=O)C=O + water (O) → C=C(C)O + glyoxal (O=CC=O); broken C-C in C=C(C)C(=O)C=O 386, O-H in water (O) 496; formed C-O in C=C(C)O 459, C-H in glyoxal (O=CC=O) 367; ΔH 882 - 826 = 56 kJ/mol